## Reaction enthalpies from bond strengths, calculated (isolated molecules, 298.15 K, bond dissociation enthalpies in kcal/mol, from a machine-learned potential, ±0.5 kcal/mol)

C=Cc1cc(C(N)=O)ccn1 + N -> NC(=O)c1ccnc(N)c1 + C=C
Broken: C-C in C=Cc1cc(C(N)=O)ccn1 112.8, N-H in N 107.2
Formed: C-N in NC(=O)c1ccnc(N)c1 105.9, C-H in C=C 110.5
ΔH = 220.0 - 216.4 = 3.6 kcal/mol

CSCOC(=O)CC(F)(F)F + Cl -> O=C(CC(F)(F)F)OCSCCl + [H][H]
Broken: C-H in CSCOC(=O)CC(F)(F)F 95.1, Cl-H in Cl 103.0
Formed: C-Cl in O=C(CC(F)(F)F)OCSCCl 77.1, H-H in [H][H] 104.1
ΔH = 198.1 - 181.2 = 16.9 kcal/mol